## Isomers (calculated, gas phase, 298.15 K)

### C7H15FN2O (±0.2 kcal/mol)

| isomer | ΔH relative to the lowest isomer listed (kcal/mol) |
| --- | --- |
| CN[C@@H]1CC[C@](F)(OC)NC1 | 2.5 |
| CN[C@@H]1CC[C@@](F)(OC)NC1 | 0.0 |

### C9H13N (±0.5 kcal/mol)

| isomer | ΔH relative to the lowest isomer listed (kcal/mol) |
| --- | --- |
| C#CC/C=C/C=C/N(C)C | 50.5 |
| CC#C/C=C/C=N/C(C)C | 32.5 |
| C=CC/C=C/C=N/C(=C)C | 25.7 |
| CC(C)/C=C/C=C/CC#N | 3.8 |
| CC(C)(C)/C=C/C=C\C#N | 0.0 |

### C13H12F3N (±0.3 kcal/mol)

| isomer | ΔH relative to the lowest isomer listed (kcal/mol) |
| --- | --- |
| FC(F)(F)c1ccc(/C=C\C=N/C2CC2)cc1 | 6.5 |
| FC(F)(F)c1ccc(/C=C/C=N\C2CC2)cc1 | 3.6 |
| FC(F)(F)c1ccc(/C=C\C=N\C2CC2)cc1 | 2.9 |
| FC(F)(F)c1ccc(/C=C/C=N/C2CC2)cc1 | 0.0 |

### C15H23OP (±0.3 kcal/mol)

| isomer | ΔH relative to the lowest isomer listed (kcal/mol) |
| --- | --- |
| CP(C)[C@@]12CCCCC[C@@H]1Cc1ccoc1C2 | 2.3 |
| CP(C)[C@@]12CCCCC[C@H]1Cc1ccoc1C2 | 0.0 |

### C13H29BN4O3Si (±0.3 kcal/mol)

| isomer | ΔH relative to the lowest isomer listed (kcal/mol) |
| --- | --- |
| C[Si](C)(C)[C@@H]1C[C@H]2[C@@H](NN)CC[C@@H]2[C@@](CN)(B(O)OC=O)N1 | 8.7 |
| C[Si](C)(C)[C@@H]1C[C@H]2[C@@H](CC[C@H]2NN)[C@@](CN)(B(O)OC=O)N1 | 4.9 |
| C[Si](C)(C)[C@@H]1C[C@@H]2[C@@H](CC[C@H]2NN)[C@](CN)(B(O)OC=O)N1 | 4.2 |
| C[Si](C)(C)[C@@H]1C[C@@H]2[C@H](NN)CC[C@@H]2[C@@](CN)(B(O)OC=O)N1 | 0.0 |

### C13H20BrNO2S (±0.3 kcal/mol)

| isomer | ΔH relative to the lowest isomer listed (kcal/mol) |
| --- | --- |
| O=C(C[C@@H]1CCC[C@H]1Br)[C@@H]1CS[C@@H]2CNCO[C@H]21 | 2.3 |
| O=C(C[C@@H]1CCC[C@@H]1Br)[C@H]1CS[C@@H]2CNCO[C@H]12 | 1.0 |
| O=C(C[C@@H]1CCC[C@@H]1Br)[C@H]1CS[C@H]2CNCO[C@@H]21 | 0.8 |
| O=C(C[C@@H]1CCC[C@H]1Br)[C@@H]1CS[C@@H]2CNCO[C@@H]21 | 0.0 |

### C10H16OSi (±0.2 kcal/mol)

| isomer | ΔH relative to the lowest isomer listed (kcal/mol) |
| --- | --- |
| CC#C/C=C/[C@@H](C=O)[Si](C)(C)C | 1.9 |
| CC#C/C=C\[C@@H](C=O)[Si](C)(C)C | 0.0 |

### C7H12O3 (±0.2 kcal/mol)

| isomer | ΔH relative to the lowest isomer listed (kcal/mol) |
| --- | --- |
| CC(=O)O[C@@H]1CC[C@@H]1CO | 2.0 |
| CC(=O)O[C@@H]1CC[C@H]1CO | 0.0 |